**Computed bond dissociation enthalpies (gas phase, 298.15 K, ±1.9 kJ/mol)**

C=CCC(CBr)=NO:

bond  radicals formed                           bond dissociation enthalpy (kJ/mol)
C-H   [CH]=CCC(CBr)=NO + hydrogen atom ([H])    465.9
C-H   C=[C]CC(CBr)=NO + hydrogen atom ([H])     454.2
C-C   C=CC[C]=NO + [CH2]Br                      403.7
C-C   vinyl radical ([CH]=C) + [CH2]C(CBr)=NO   371.8
C-H   C=CCC([CH]Br)=NO + hydrogen atom ([H])    370.5
C-C   allyl radical ([CH2]C=C) + ON=[C]CBr      355.5
O-H   C=CCC(CBr)=N[O] + hydrogen atom ([H])     355.4
C-H   C=C[CH]C(CBr)=NO + hydrogen atom ([H])    331.7
N-O   C=CCC(=[N])CBr + hydroxyl radical ([OH])  262.9
C-Br  [CH2]C(CC=C)=NO + bromine atom ([Br])     241.4

C=CCC(CCC)=NO:

bond  radicals formed                            bond dissociation enthalpy (kJ/mol)
C-H   [CH]=CCC(CCC)=NO + hydrogen atom ([H])     466.2
C-H   C=[C]CC(CCC)=NO + hydrogen atom ([H])      454.3
C-H   [CH2]CCC(CC=C)=NO + hydrogen atom ([H])    425.7
C-H   C=CCC(C[CH]C)=NO + hydrogen atom ([H])     413.8
C-C   C=CC[C]=NO + [CH2]CC                       406.7
C-C   [CH2]CC(CC=C)=NO + methyl radical ([CH3])  377.0
C-C   vinyl radical ([CH]=C) + [CH2]C(CCC)=NO    367.2
C-H   C=CCC([CH]CC)=NO + hydrogen atom ([H])     365.2
O-H   C=CCC(CCC)=N[O] + hydrogen atom ([H])      355.2
C-C   allyl radical ([CH2]C=C) + CCC[C]=NO       341.1
C-H   C=C[CH]C(CCC)=NO + hydrogen atom ([H])     332.6
C-C   [CH2]C(CC=C)=NO + ethyl radical ([CH2]C)   320.1
N-O   C=CCC(=[N])CCC + hydroxyl radical ([OH])   258.9

C=CCC(CCO)=NO:

bond  radicals formed                             bond dissociation enthalpy (kJ/mol)
C-H   [CH]=CCC(CCO)=NO + hydrogen atom ([H])      468.2
C-H   C=[C]CC(CCO)=NO + hydrogen atom ([H])       451.9
O-H   C=CCC(CC[O])=NO + hydrogen atom ([H])       446.4
C-C   C=CC[C]=NO + [CH2]CO                        413.4
C-O   [CH2]CC(CC=C)=NO + hydroxyl radical ([OH])  401.9
C-H   C=CCC(C[CH]O)=NO + hydrogen atom ([H])      392.0
C-H   C=CCC([CH]CO)=NO + hydrogen atom ([H])      372.2
C-C   vinyl radical ([CH]=C) + [CH2]C(CCO)=NO     370.1
O-H   C=CCC(CCO)=N[O] + hydrogen atom ([H])       361.9
C-H   C=C[CH]C(CCO)=NO + hydrogen atom ([H])      344.5
C-C   allyl radical ([CH2]C=C) + OCC[C]=NO        340.3
C-C   [CH2]C(CC=C)=NO + [CH2]O                    316.2
N-O   C=CCC(=[N])CCO + hydroxyl radical ([OH])    257.8

C=CCC(CO)=NO:

bond  radicals formed                            bond dissociation enthalpy (kJ/mol)
C-H   [CH]=CCC(CO)=NO + hydrogen atom ([H])      465.5
C-H   C=[C]CC(CO)=NO + hydrogen atom ([H])       454.4
O-H   C=CCC(C[O])=NO + hydrogen atom ([H])       445.5
C-C   C=CC[C]=NO + [CH2]O                        394.5
C-C   vinyl radical ([CH]=C) + [CH2]C(CO)=NO     369.3
O-H   C=CCC(CO)=N[O] + hydrogen atom ([H])       359.5
C-C   allyl radical ([CH2]C=C) + OC[C]=NO        350.7
C-H   C=C[CH]C(CO)=NO + hydrogen atom ([H])      345.1
C-O   [CH2]C(CC=C)=NO + hydroxyl radical ([OH])  342.1
C-H   C=CCC([CH]O)=NO + hydrogen atom ([H])      333.6
N-O   C=CCC(=[N])CO + hydroxyl radical ([OH])    265.6

CC#CCC=NO:

bond  radicals formed                       bond dissociation enthalpy (kJ/mol)
C-C   methyl radical ([CH3]) + [C]#CCC=NO   526.7
C-C   [C]#CC + [CH2]C=NO                    456.3
C-H   CC#CC[C]=NO + hydrogen atom ([H])     444.2
C-H   [CH2]C#CCC=NO + hydrogen atom ([H])   381.5
C-C   [CH2]C#CC + [CH]=NO                   355.0
O-H   CC#CCC=N[O] + hydrogen atom ([H])     354.0
C-H   CC#C[CH]C=NO + hydrogen atom ([H])    330.4
N-O   CC#CCC=[N] + hydroxyl radical ([OH])  260.3

CC(=NO)C(=O)O:

bond  radicals formed                           bond dissociation enthalpy (kJ/mol)
O-H   CC(=NO)C([O])=O + hydrogen atom ([H])     465.1
C-O   CC([C]=O)=NO + hydroxyl radical ([OH])    458.5
C-C   methyl radical ([CH3]) + O=C(O)[C]=NO     427.7
C-C   C[C]=NO + O=[C]O                          404.8
C-H   [CH2]C(=NO)C(=O)O + hydrogen atom ([H])   376.2
O-H   CC(=N[O])C(=O)O + hydrogen atom ([H])     359.2
N-O   CC(=[N])C(=O)O + hydroxyl radical ([OH])  271.1

CC(=NO)C(C)C:

bond  radicals formed                          bond dissociation enthalpy (kJ/mol)
C-H   [CH2]C(C)C(C)=NO + hydrogen atom ([H])   425.6
C-C   methyl radical ([CH3]) + CC(C)[C]=NO     405.3
C-C   C[C]=NO + isopropyl radical (C[CH]C)     394.5
C-H   [CH2]C(=NO)C(C)C + hydrogen atom ([H])   376.8
C-H   C[C](C)C(C)=NO + hydrogen atom ([H])     358.4
O-H   CC(=N[O])C(C)C + hydrogen atom ([H])     356.0
C-C   C[CH]C(C)=NO + methyl radical ([CH3])    314.3
N-O   CC(=[N])C(C)C + hydroxyl radical ([OH])  259.8

CC(=NO)C(F)F:

bond  radicals formed                          bond dissociation enthalpy (kJ/mol)
C-F   CC([CH]F)=NO + fluorine atom ([F])       450.0
C-C   methyl radical ([CH3]) + ON=[C]C(F)F     427.7
C-C   C[C]=NO + F[CH]F                         413.7
C-H   CC(=NO)[C](F)F + hydrogen atom ([H])     394.9
C-H   [CH2]C(=NO)C(F)F + hydrogen atom ([H])   379.4
O-H   CC(=N[O])C(F)F + hydrogen atom ([H])     358.8
N-O   CC(=[N])C(F)F + hydroxyl radical ([OH])  269.2